**Geometry and vibrations (calculated, gas phase, Å, at the energy minimum)**

CCCO[C@H]1CC[C@@H](NO)Nc2nnoc21, C9H16N4O3

32
CCCO[C@H]1CC[C@@H](NO)Nc2nnoc21 C9H16N4O3
N -0.2818 -1.9541 0.6849
H 2.3238 3.7167 0.7231
H -1.5288 0.8184 -2.2622
O 0.1302 1.5503 -0.4690
C -0.8299 -0.9323 1.4380
H -1.8691 1.9191 -0.1213
H 2.9347 1.3574 1.3251
O -1.6524 0.9341 2.2124
H -0.8074 -5.0977 -0.7834
C 2.9532 1.6984 0.2895
H -0.0635 3.4205 0.3768
H -2.6028 -0.1304 -1.2417
H -1.9370 -2.4102 -0.5508
C 2.0136 2.8797 0.0951
N -1.5025 0.0171 3.2627
C -1.1753 1.0737 -0.1961
H 0.3849 -0.7039 -1.5521
H 2.6569 0.8629 -0.3414
H 0.7577 -3.1601 -1.2830
H 2.0467 3.2251 -0.9392
C -1.5678 0.1918 -1.3716
C 0.5832 2.5387 0.4453
N -1.0298 -1.0563 2.7922
C -1.2233 0.3206 1.0897
H -0.8526 -1.4087 -2.5907
H 3.9788 1.9669 0.0424
O -0.3261 -4.4280 -0.2938
H -0.2738 -2.8164 1.2144
C -0.6596 -1.0178 -1.5914
H 0.5274 2.1576 1.4703
C -0.8666 -2.1858 -0.6348
N -0.2411 -3.3472 -1.2394

Harmonic vibrations (cm^-1): 20, 30, 70, 82, 104, 131, 164, 172, 192, 217, 257, 289, 302, 330, 338, 359, 372, 429, 453, 508, 515, 527, 581, 679, 728, 732, 759, 775, 783, 841, 864, 888, 905, 930, 941, 957, 978, 1012, 1018, 1053, 1095, 1103, 1129, 1148, 1161, 1177, 1180, 1199, 1218, 1237, 1285, 1290, 1313, 1320, 1337, 1352, 1360, 1378, 1383, 1392, 1400, 1408, 1418, 1436, 1445, 1481, 1486, 1486, 1503, 1505, 1515, 1524, 1531, 1697, 2995, 2996, 3009, 3036, 3042, 3049, 3050, 3052, 3086, 3102, 3105, 3116, 3130, 3463, 3549, 3842
Zero-point energy: 168.4 kcal/mol
Entropy at 298.15 K (vibrations below 60 cm^-1 counted as 60): 519.6 J/(mol K)
Rotational constants (GHz): 0.670, 0.388, 0.319

CN(C)COc1cccc(C2CC2)c1, C12H17NO

31
CN(C)COc1cccc(C2CC2)c1 C12H17NO
H -1.1311 -0.5634 3.9857
H 0.3982 -3.3927 2.1157
H 1.5447 2.1065 -4.7576
C -0.0600 -0.7508 4.1184
H 1.0539 -1.4192 1.0468
C -0.0914 -2.8371 2.9141
H 0.4136 0.7094 -4.4555
H 1.0805 0.1295 1.9407
C -0.9201 0.1414 0.1772
C -0.0863 1.2572 -1.8016
H -1.5733 2.0156 -3.1418
H 0.0556 -3.3766 3.8480
C 2.1345 0.7872 -3.0608
O -0.7857 -0.5307 1.3501
H -3.0451 0.0380 0.3800
C -1.3925 1.4971 -2.2103
H 0.4534 0.2064 4.1951
H 3.1567 1.1331 -3.0741
C -2.2308 0.3880 -0.2379
H 1.1714 0.3951 -0.3054
H 1.4075 2.7408 -2.3631
H 0.0856 -1.2938 5.0506
N 0.5163 -1.5216 3.0290
C 1.0661 1.7444 -2.6139
H -3.4743 1.2480 -1.7444
C 0.1491 0.5764 -0.6024
C -2.4584 1.0628 -1.4245
C 0.5489 -0.8144 1.8033
C 1.1740 1.3682 -4.0636
H -1.1652 -2.7920 2.7013
H 2.0042 -0.2524 -2.7992

Harmonic vibrations (cm^-1): 8, 38, 43, 92, 131, 156, 159, 215, 230, 245, 248, 309, 376, 419, 444, 449, 460, 506, 523, 626, 633, 708, 731, 793, 808, 829, 864, 873, 891, 904, 944, 975, 988, 995, 1017, 1054, 1062, 1077, 1078, 1085, 1106, 1115, 1124, 1132, 1175, 1186, 1197, 1205, 1233, 1236, 1286, 1304, 1347, 1357, 1369, 1402, 1419, 1444, 1469, 1472, 1473, 1489, 1502, 1514, 1514, 1521, 1529, 1534, 1640, 1648, 2996, 2999, 3024, 3081, 3084, 3084, 3123, 3125, 3144, 3146, 3151, 3181, 3195, 3206, 3208, 3231, 3244
Zero-point energy: 168.9 kcal/mol
Entropy at 298.15 K (vibrations below 60 cm^-1 counted as 60): 491.6 J/(mol K)
Rotational constants (GHz): 1.325, 0.332, 0.285

CC(C)(C)CC(=N)C1CC1, C9H17N

27
CC(C)(C)CC(=N)C1CC1 C9H17N
C 1.1689 -1.8427 -0.5775
C 0.7306 0.6373 -0.6867
H 3.3735 -1.0103 0.7835
H -0.2849 -0.8327 1.5073
H -0.6288 -0.4118 -2.4965
N -1.3290 -0.0546 -1.8496
H 1.2890 -1.3469 2.1168
H 0.1112 -2.0843 -0.6791
H -3.0915 -0.4975 0.0376
H 1.6465 -2.6428 -0.0108
C 1.3711 -0.5058 0.1309
H 0.9696 1.5864 -0.1995
H -3.1862 0.4392 1.6147
H -3.2993 2.5816 0.2917
C 2.8665 -0.2145 0.2363
C -0.7644 0.5278 -0.8623
C 0.7751 -0.5807 1.5349
H 3.0450 0.7247 0.7622
H -1.0960 1.6431 0.9861
H 0.8861 0.3699 2.0598
H 3.3206 -0.1417 -0.7529
C -2.8987 0.4189 0.5745
H 1.6134 -1.8269 -1.5746
C -2.9655 1.6852 -0.2076
H 1.1957 0.6503 -1.6756
H -3.1992 1.5995 -1.2576
C -1.6194 1.1292 0.1941

Harmonic vibrations (cm^-1): 34, 52, 96, 173, 233, 250, 274, 284, 292, 298, 317, 380, 391, 431, 447, 579, 684, 766, 771, 812, 835, 875, 923, 932, 935, 946, 953, 959, 964, 1044, 1057, 1062, 1088, 1091, 1129, 1132, 1180, 1216, 1229, 1238, 1278, 1306, 1327, 1346, 1402, 1405, 1430, 1458, 1460, 1484, 1487, 1493, 1494, 1500, 1513, 1515, 1525, 1679, 3021, 3023, 3024, 3030, 3072, 3097, 3099, 3102, 3104, 3111, 3115, 3145, 3150, 3189, 3240, 3253, 3459
Zero-point energy: 154.0 kcal/mol
Entropy at 298.15 K (vibrations below 60 cm^-1 counted as 60): 433.0 J/(mol K)
Rotational constants (GHz): 2.469, 0.789, 0.732

C=C/C=C(/C=C)C(=O)C(N)=O, C8H9NO2

20
C=C/C=C(/C=C)C(=O)C(N)=O C8H9NO2
C -0.4843 -0.1971 -0.8071
C 0.4711 -1.8028 1.4998
H -0.9928 -0.7170 -3.1801
H 1.0689 -3.5530 2.5228
H 0.5410 0.1299 2.4596
H 0.0948 2.2641 1.5868
N -0.2302 -0.0634 -3.1949
C 0.2838 -0.3676 1.5298
H -1.0240 3.7097 -0.0069
C -0.3073 1.8485 0.6704
C 0.9360 -2.4823 2.5571
H 1.1905 -1.9752 3.4784
C -0.9315 2.6516 -0.1984
H -1.3630 2.2813 -1.1192
O -1.3126 -1.0691 -0.9647
C -0.1515 0.4083 0.5128
H 0.2924 0.0833 -4.0386
H 0.2123 -2.3339 0.5937
C 0.3339 0.2874 -2.0190
O 1.3727 0.8971 -1.8825

Harmonic vibrations (cm^-1): 36, 56, 91, 122, 143, 155, 182, 233, 327, 334, 359, 410, 423, 448, 535, 576, 590, 636, 678, 698, 731, 841, 916, 921, 936, 961, 1006, 1017, 1022, 1075, 1114, 1175, 1251, 1324, 1328, 1361, 1404, 1445, 1472, 1603, 1617, 1668, 1674, 1740, 1782, 3143, 3148, 3149, 3164, 3189, 3244, 3247, 3593, 3732
Zero-point energy: 97.3 kcal/mol
Entropy at 298.15 K (vibrations below 60 cm^-1 counted as 60): 447.2 J/(mol K)
Rotational constants (GHz): 1.530, 0.802, 0.642